Bond dissociation enthalpies, computed (isolated molecules, 298.15 K, from a machine-learned potential, ±2 kJ/mol)

OCCCc1cccc(O)c1:

bond: radicals formed; bond dissociation enthalpy (kJ/mol)
C-O: hydroxyl radical ([OH]) + [CH2]CCc1cccc(O)c1; 397
C-C: [CH2]O + [CH2]Cc1cccc(O)c1; 366
C-C: [CH2]CO + [CH2]c1cccc(O)c1; 327
C-C: [CH2]CCO + Oc1c[c]ccc1; 434
C-O: OCCCc1c[c]ccc1 + hydroxyl radical ([OH]); 466
O-H: [O]CCCc1cccc(O)c1 + hydrogen atom ([H]); 439
C-H: O[CH]CCc1cccc(O)c1 + hydrogen atom ([H]); 399
C-H: OC[CH]Cc1cccc(O)c1 + hydrogen atom ([H]); 416
C-H: OCC[CH]c1cccc(O)c1 + hydrogen atom ([H]); 368
C-H: OCCCc1[c]ccc(O)c1 + hydrogen atom ([H]); 475
C-H: OCCCc1c[c]cc(O)c1 + hydrogen atom ([H]); 471
C-H: OCCCc1cc[c]c(O)c1 + hydrogen atom ([H]); 477
O-H: [O]c1cccc(CCCO)c1 + hydrogen atom ([H]); 365
C-H: OCCCc1[c]c(O)ccc1 + hydrogen atom ([H]); 475

COc1cnccc1C(F)(F)F:

C-O: methyl radical ([CH3]) + [O]c1cnccc1C(F)(F)F; 281
C-O: methoxy radical (C[O]) + FC(F)(F)c1[c]cncc1; 426
C-C: COc1[c]ccnc1 + F[C](F)F; 449
C-F: COc1cnccc1[C](F)F + fluorine atom ([F]); 497
C-H: [CH2]Oc1cnccc1C(F)(F)F + hydrogen atom ([H]); 413
C-H: COc1[c]nccc1C(F)(F)F + hydrogen atom ([H]); 443
C-H: COc1cn[c]cc1C(F)(F)F + hydrogen atom ([H]); 455
C-H: COc1cnc[c]c1C(F)(F)F + hydrogen atom ([H]); 478

C#CC(N)C(=O)NCC(=O)O:

C-C: [C]#C + N[CH]C(=O)NCC(=O)O; 453
C-N: C#C[CH]C(=O)NCC(=O)O + amino radical ([NH2]); 294
C-C: C#C[CH]N + O=[C]NCC(=O)O; 291
C-N: C#CC(N)[C]=O + [NH]CC(=O)O; 413
C-N: C#CC(N)C([NH])=O + [CH2]C(=O)O; 390
C-C: C#CC(N)C(=O)N[CH2] + O=[C]O; 357
C-O: C#CC(N)C(=O)NC[C]=O + hydroxyl radical ([OH]); 462
C-H: [C]#CC(N)C(=O)NCC(=O)O + hydrogen atom ([H]); 558
C-H: C#C[C](N)C(=O)NCC(=O)O + hydrogen atom ([H]); 306
N-H: C#CC([NH])C(=O)NCC(=O)O + hydrogen atom ([H]); 425
N-H: C#CC(N)C(=O)[N]CC(=O)O + hydrogen atom ([H]); 472
C-H: C#CC(N)C(=O)N[CH]C(=O)O + hydrogen atom ([H]); 351
O-H: C#CC(N)C(=O)NCC([O])=O + hydrogen atom ([H]); 463

CC(C)COC(=O)C[N+](=O)[O-]:

C-C: methyl radical ([CH3]) + C[CH]COC(=O)C[N+](=O)[O-]; 375
C-C: isopropyl radical (C[CH]C) + [CH2]OC(=O)C[N+](=O)[O-]; 378
C-O: [CH2]C(C)C + [O]C(=O)C[N+](=O)[O-]; 396
C-O: CC(C)C[O] + O=[C]C[N+](=O)[O-]; 423
C-C: CC(C)CO[C]=O + [CH2][N+](=O)[O-]; 371
C-H: [CH2]C(C)COC(=O)C[N+](=O)[O-] + hydrogen atom ([H]); 427
C-H: C[C](C)COC(=O)C[N+](=O)[O-] + hydrogen atom ([H]); 406
C-H: CC(C)[CH]OC(=O)C[N+](=O)[O-] + hydrogen atom ([H]); 416
C-H: CC(C)COC(=O)[CH][N+](=O)[O-] + hydrogen atom ([H]); 414
C-N: [CH2]C(=O)OCC(C)C + O=[N+][O-]; 220

CCC1CC(N)CO1:

C-C: methyl radical ([CH3]) + [CH2]C1CC(N)CO1; 381
C-C: ethyl radical ([CH2]C) + NC1C[CH]OC1; 356
C-N: CCC1C[CH]CO1 + amino radical ([NH2]); 355
C-H: [CH2]CC1CC(N)CO1 + hydrogen atom ([H]); 426
C-H: C[CH]C1CC(N)CO1 + hydrogen atom ([H]); 418
C-H: CC[C]1CC(N)CO1 + hydrogen atom ([H]); 389
C-H: CCC1[CH]C(N)CO1 + hydrogen atom ([H]); 414
C-H: CCC1C[C](N)CO1 + hydrogen atom ([H]); 385
N-H: CCC1CC([NH])CO1 + hydrogen atom ([H]); 417
C-H: CCC1CC(N)[CH]O1 + hydrogen atom ([H]); 392

FC(F)N1CC1:

C-F: fluorine atom ([F]) + F[CH]N1CC1; 506
C-N: F[CH]F + C1C[N]1; 377
C-H: F[C](F)N1CC1 + hydrogen atom ([H]); 421
C-H: FC(F)N1[CH]C1 + hydrogen atom ([H]); 445

[C-]#[N+]CC(N)=O:

C-C: [C-]#[N+][CH2] + N[C]=O; 338
C-N: [C-]#[N+]C[C]=O + amino radical ([NH2]); 430
C-H: [C-]#[N+][CH]C(N)=O + hydrogen atom ([H]); 380
N-H: [C-]#[N+]CC([NH])=O + hydrogen atom ([H]); 485

O=C(O)C(O)C(=O)OCC(F)(F)F:

C-O: O=[C]C(O)C(=O)OCC(F)(F)F + hydroxyl radical ([OH]); 457
C-C: O=[C]O + O=C([CH]O)OCC(F)(F)F; 304
C-O: O=C(O)[CH]C(=O)OCC(F)(F)F + hydroxyl radical ([OH]); 363
C-C: O=C(O)[CH]O + O=[C]OCC(F)(F)F; 312
C-O: O=[C]C(O)C(=O)O + [O]CC(F)(F)F; 415
C-O: [O]C(=O)C(O)C(=O)O + [CH2]C(F)(F)F; 373
C-C: [CH2]OC(=O)C(O)C(=O)O + F[C](F)F; 401
C-F: O=C(O)C(O)C(=O)OC[C](F)F + fluorine atom ([F]); 529
O-H: [O]C(=O)C(O)C(=O)OCC(F)(F)F + hydrogen atom ([H]); 467
C-H: O=C(O)[C](O)C(=O)OCC(F)(F)F + hydrogen atom ([H]); 324
O-H: [O]C(C(=O)O)C(=O)OCC(F)(F)F + hydrogen atom ([H]); 466
C-H: O=C(O)C(O)C(=O)O[CH]C(F)(F)F + hydrogen atom ([H]); 423